Calculated tautomeric equilibria (gas phase, 298.15 K, ±2 kJ/mol)

tautomer A	tautomer B	ΔH (A to B) (kJ/mol)	ΔG (A to B) (kJ/mol)
CC(=O)Oc1ccc(C(C)(C)C)s1	C=C(O)Oc1ccc(C(C)(C)C)s1	110	111
CC(=O)Oc1ccc(C(F)(F)F)s1	C=C(O)Oc1ccc(C(F)(F)F)s1	109	110
CC(=O)Oc1ccc(C(N)=O)s1	C=C(O)Oc1ccc(C(N)=O)s1	108	110
CC(=O)Oc1ccc(C(N)=O)s1	C=C(O)Oc1ccc(C(=N)O)s1	157	160
CC(=O)Oc1ccc(C(N)=O)s1	CC(=O)Oc1ccc(C(=N)O)s1	49	50